# Calculated heats of reaction (gas phase, 298.15 K, from a machine-learned potential, ±0.04 eV)

reaction,type,heat of reaction (eV),Gibbs energy of reaction (eV)
NCc1ccc2cc([N+](=O)[O-])oc2c1 + ClCl (chlorine) ⇌ NCc1ccc2cc([N+](=O)[O-])oc2c1Cl + Cl (hydrogen chloride),chlorination of the aromatic ring,-1.162,-1.130
NCc1ccc2cc([N+](=O)[O-])oc2c1 + O[N+](=O)[O-] (nitric acid) ⇌ NCc1cc([N+](=O)[O-])c2cc([N+](=O)[O-])oc2c1 + O (water),nitration of the aromatic ring with nitric acid,-1.229,-1.164
NCc1ccc2cc([N+](=O)[O-])oc2c1 + O[N+](=O)[O-] (nitric acid) ⇌ NCc1cc2oc([N+](=O)[O-])cc2cc1[N+](=O)[O-] + O (water),nitration of the aromatic ring with nitric acid,-1.162,-1.081
NCc1ccc2cc([N+](=O)[O-])oc2c1 + ClCl (chlorine) ⇌ NC(Cl)c1ccc2cc([N+](=O)[O-])oc2c1 + Cl (hydrogen chloride),chlorination of a saturated carbon,-1.449,-1.399